**Acidities, computed (isolated molecules, 298.15 K, ±0.019 eV)**

NCOCCO:

ion formed,atom,deprotonation enthalpy (eV)
NCOCC[O-],O,15.801

NCOCS:

ion formed,atom,deprotonation enthalpy (eV)
NCOC[S-],S,15.127

O=C(O)COCBr:

ion formed,atom,deprotonation enthalpy (eV)
O=C([O-])COCBr,O,14.374
O=C(O)[CH-]OCBr,C,15.517

O=C(O)COCC(=O)O:

ion formed,atom,deprotonation enthalpy (eV)
O=C([O-])COCC(=O)O,O,13.817
O=C(O)[CH-]OCC(=O)O,C,14.958